Acidities of CC(=O)c1ccc(C(C)=O)s1 (computed, gas phase, 298.15 K, ±2 kJ/mol)

ion formed: atom | deprotonation enthalpy (kJ/mol)
- [CH2-]C(=O)c1ccc(C(C)=O)s1: C | 1479